Enthalpies of isomers (calculated, gas phase, 298.15 K)

C9H18O (±0.009 eV):

isomer: enthalpy above the lowest of these (eV)
- CC/C=C/OCC(C)(C)C: 0.000
- CC/C=C\OCC(C)(C)C: 0.049

C8H14O2S (±0.02 eV):

- O=C(O)CC[C@H]1CCCCS1: 0.000
- O=C(O)[C@H]1CCCCCCS1: 0.439
- COC(=O)[C@H]1CCCSCC1: 0.688
- COC(=O)[C@H]1CCCCCS1: 0.785
- C1C[C@H]2CSCC[C@H]2OCO1: 1.326
- C1COCO[C@H]2CCS[C@H]2C1: 1.412
- C1CC[C@H]2COCO[C@H]2SC1: 1.526
- C1CO[C@H]2CCOCS[C@H]2C1: 1.647
- C1CO[C@H]2SCOCC[C@H]2C1: 1.705
- C1CO[C@H]2CCCSO[C@@H]2C1: 1.814
- OCC[C@H]1SCO[C@H]2CC[C@@H]12: 2.183
- CCOCC(=O)[C@H]1CC[C@@H]1S: 2.193

C13H20N5OPS (±0.013 eV):

- CP(C)[C@H]1NCC[C@](C)([C@H](O)c2cc3cnnnc3[nH]2)S1: 0.000
- CP(C)[C@H]1NCC[C@](C)([C@@H](O)c2cc3cnnnc3[nH]2)S1: 0.040
- CP(C)[C@H]1NCC[C@@](C)([C@H](O)c2cc3cnnnc3[nH]2)S1: 0.085
- CP(C)[C@H]1NCC[C@@](C)([C@@H](O)c2cc3cnnnc3[nH]2)S1: 0.109